Calculated bond lengths and angles (isolated molecules, atoms numbered as in the SMILES, hydrogens last):

CN(C)[C@@H]1CC[C@@H]2N[C@@H]3SCC[C@@H]3[C@H]21:

| bond | length (Å) |
| --- | --- |
| C1-N2 | 1.451 |
| N2-C3 | 1.452 |
| N2-C4 | 1.459 |
| C4-C5 | 1.577 |
| C5-C6 | 1.555 |
| C6-C7 | 1.517 |
| C7-N8 | 1.453 |
| N8-C9 | 1.478 |
| C9-S10 | 1.816 |
| S10-C11 | 1.811 |
| C11-C12 | 1.523 |
| C12-C13 | 1.528 |
| C13-C14 | 1.518 |
| C14-C4 | 1.515 |
| C14-C7 | 1.508 |
| C13-C9 | 1.575 |

| angle | value (degrees) |
| --- | --- |
| C1-N2-C3 | 110.3 |
| C1-N2-C4 | 114.8 |
| C3-N2-C4 | 110.9 |
| N2-C4-C5 | 117.3 |
| N2-C4-C14 | 115.2 |
| C5-C4-C14 | 101.8 |
| C4-C5-C6 | 106.8 |
| C5-C6-C7 | 101.3 |
| C6-C7-N8 | 123.3 |
| C6-C7-C14 | 102.2 |
| N8-C7-C14 | 100.8 |
| C7-N8-C9 | 104.4 |
| N8-C9-S10 | 113.8 |
| N8-C9-C13 | 105.8 |

CN(C)[C@@H]1CC[C@@H]2N[C@@H]3SCC[C@H]3[C@@H]21:

| bond | length (Å) |
| --- | --- |
| C1-N2 | 1.454 |
| N2-C3 | 1.454 |
| N2-C4 | 1.456 |
| C4-C5 | 1.529 |
| C5-C6 | 1.527 |
| C6-C7 | 1.531 |
| C7-N8 | 1.486 |
| N8-C9 | 1.448 |
| C9-S10 | 1.811 |
| S10-C11 | 1.849 |
| C11-C12 | 1.541 |
| C12-C13 | 1.513 |
| C13-C14 | 1.526 |
| C14-C4 | 1.539 |
| C14-C7 | 1.569 |
| C13-C9 | 1.511 |

| angle | value (degrees) |
| --- | --- |
| C1-N2-C3 | 109.0 |
| C1-N2-C4 | 110.0 |
| C3-N2-C4 | 111.6 |
| N2-C4-C5 | 115.2 |
| N2-C4-C14 | 112.8 |
| C5-C4-C14 | 103.4 |
| C4-C5-C6 | 102.6 |
| C5-C6-C7 | 104.5 |
| C6-C7-N8 | 111.9 |
| C6-C7-C14 | 105.8 |
| N8-C7-C14 | 105.3 |
| C7-N8-C9 | 103.5 |
| N8-C9-S10 | 120.5 |
| N8-C9-C13 | 101.3 |